Bonds broken and formed, computed (gas phase, 298.15 K, bond dissociation enthalpies in kJ/mol, from a machine-learned potential, ±2 kJ/mol):

CCCOC(=O)c1cccc(CN)c1 + bromine (BrBr) → CCCOC(=O)c1cccc(Br)c1 + NCBr: ΔH -35.4 kJ/mol
  broken: C-C in CCCOC(=O)c1cccc(CN)c1 400.0, Br-Br in bromine (BrBr) 192.5
  formed: C-Br in CCCOC(=O)c1cccc(Br)c1 342.8, C-Br in NCBr 285.1

CCCOC(=O)c1cccc(N)c1 + hydrogen ([H][H]) → CCCOC=O + aniline (Nc1ccccc1): ΔH 1.1 kJ/mol
  broken: C-C in CCCOC(=O)c1cccc(N)c1 449.5, H-H in hydrogen ([H][H]) 435.4
  formed: C-H in CCCOC=O 413.5, C-H in aniline (Nc1ccccc1) 470.3